Relaxed molecules, computed positions (nm). Atoms in the order of the SMILES, hydrogens last

CS/C=C/N(C)CCc1ccccc1

31
CS/C=C/N(C)CCc1ccccc1
C 0.0915 0.4201 0.1171
S 0.2442 0.3406 0.0621
C 0.1792 0.2043 -0.0266
C 0.2005 0.0786 0.0176
N 0.1710 -0.0373 -0.0487
C 0.1028 -0.0287 -0.1758
C 0.1615 -0.1589 0.0296
C 0.0424 -0.1639 0.1261
C -0.0897 -0.1479 0.0563
C -0.1462 -0.2543 -0.0141
C -0.2653 -0.2382 -0.0840
C -0.3299 -0.1150 -0.0842
C -0.2748 -0.0085 -0.0139
C -0.1556 -0.0251 0.0558
H 0.0297 0.4468 0.0317
H 0.0361 0.3545 0.1839
H 0.1197 0.5108 0.1703
H 0.1302 0.2241 -0.1210
H 0.2491 0.0645 0.1136
H 0.0930 -0.1285 -0.2177
H 0.1618 0.0326 -0.2442
H 0.0029 0.0152 -0.1672
H 0.2537 -0.1700 0.0872
H 0.1564 -0.2426 -0.0400
H 0.0542 -0.0849 0.2003
H 0.0456 -0.2593 0.1794
H -0.0966 -0.3507 -0.0140
H -0.3080 -0.3219 -0.1376
H -0.4226 -0.1024 -0.1383
H -0.3247 0.0875 -0.0131
H -0.1122 0.0585 0.1094

Bonds of each atom but hydrogen, with their lengths:
C1: S2 0.1807, H15 0.1087, H16 0.1088, H17 0.1089
S2: C1 0.1807, C3 0.1751
C3: S2 0.1751, C4 0.1349, H18 0.1082
C4: C3 0.1349, N5 0.1367, H19 0.1085
N5: C4 0.1367, C6 0.1445, C7 0.1449
C6: N5 0.1445, H20 0.1087, H21 0.1092, H22 0.1095
C7: N5 0.1449, C8 0.1534, H23 0.1093, H24 0.1090
C8: C7 0.1534, C9 0.1503, H25 0.1090, H26 0.1093
C9: C8 0.1503, C10 0.1395, C14 0.1394
C10: C9 0.1395, C11 0.1390, H27 0.1084
C11: C10 0.1390, C12 0.1391, H28 0.1082
C12: C11 0.1391, C13 0.1390, H29 0.1081
C13: C12 0.1390, C14 0.1391, H30 0.1082
C14: C9 0.1394, C13 0.1391, H31 0.1084

Double bond: C3=C4
Aromatic bonds: C9:C10, C9:C14, C10:C11, C11:C12, C12:C13, C13:C14

Angles: C1–S2–C3 101°, S2–C3–C4 120°, C3–C4–N5 127°, C4–N5–C6 119°, C4–N5–C7 118°, C6–N5–C7 120°, N5–C7–C8 115°, C7–C8–C9 113°, C8–C9–C10 121°, C8–C9–C14 121°, C10–C9–C14 119°, C9–C10–C11 121°, C10–C11–C12 120°, C11–C12–C13 120°, C12–C13–C14 120°, C9–C14–C13 121°

CO/C=C/C(=O)OCC1CC1

23
CO/C=C/C(=O)OCC1CC1
C 0.3677 0.0708 -0.2535
O 0.3799 0.1209 -0.1212
C 0.2824 0.0870 -0.0363
C 0.1748 0.0111 -0.0615
C 0.0804 -0.0131 0.0482
O 0.0900 0.0297 0.1609
O -0.0210 -0.0915 0.0068
C -0.1201 -0.1208 0.1072
C -0.2150 -0.0073 0.1279
C -0.3233 0.0148 0.0264
C -0.3575 -0.0407 0.1617
H 0.4543 0.1071 -0.3076
H 0.2764 0.1079 -0.3000
H 0.3668 -0.0381 -0.2532
H 0.2980 0.1285 0.0623
H 0.1534 -0.0332 -0.1574
H -0.1730 -0.2076 0.0680
H -0.0695 -0.1475 0.1997
H -0.1725 0.0800 0.1751
H -0.3521 0.1164 0.0044
H -0.3265 -0.0528 -0.0578
H -0.3844 -0.1452 0.1678
H -0.4089 0.0233 0.2318

Bonds of each atom but hydrogen, with their lengths:
C1: O2 0.1420, H12 0.1084, H13 0.1090, H14 0.1089
O2: C1 0.1420, C3 0.1337
C3: O2 0.1337, C4 0.1341, H15 0.1081
C4: C3 0.1341, C5 0.1467, H16 0.1078
C5: C4 0.1467, O6 0.1209, O7 0.1347
O6: C5 0.1209
O7: C5 0.1347, C8 0.1441
C8: O7 0.1441, C9 0.1494, H17 0.1089, H18 0.1088
C9: C8 0.1494, C10 0.1501, C11 0.1502, H19 0.1080
C10: C9 0.1501, C11 0.1502, H20 0.1079, H21 0.1080
C11: C9 0.1502, C10 0.1502, H22 0.1081, H23 0.1079

Double bonds: C3=C4, C5=O6

Angles: C1–O2–C3 116°, O2–C3–C4 128°, C3–C4–C5 118°, C4–C5–O6 126°, C4–C5–O7 111°, O6–C5–O7 124°, C5–O7–C8 115°, O7–C8–C9 112°, C8–C9–C10 118°, C8–C9–C11 118°, C10–C9–C11 60°, C9–C10–C11 60°, C9–C11–C10 60°

COOCc1ccccc1

20
COOCc1ccccc1
C 0.1405 -0.0093 0.2255
O 0.2212 0.0250 0.1145
O 0.2204 -0.0919 0.0280
C 0.1650 -0.0477 -0.0952
C 0.0195 -0.0126 -0.0846
C -0.0216 0.1203 -0.0821
C -0.1563 0.1522 -0.0675
C -0.2508 0.0510 -0.0551
C -0.2105 -0.0822 -0.0577
C -0.0760 -0.1136 -0.0724
H 0.1798 -0.0973 0.2760
H 0.0372 -0.0263 0.1951
H 0.1463 0.0770 0.2915
H 0.2232 0.0366 -0.1328
H 0.1803 -0.1334 -0.1610
H 0.0522 0.1989 -0.0907
H -0.1874 0.2558 -0.0655
H -0.3554 0.0757 -0.0436
H -0.2837 -0.1611 -0.0485
H -0.0442 -0.2171 -0.0738

Bonds of each atom but hydrogen, with their lengths:
C1: O2 0.1415, H11 0.1088, H12 0.1090, H13 0.1088
O2: C1 0.1415, O3 0.1454
O3: O2 0.1454, C4 0.1421
C4: O3 0.1421, C5 0.1500, H14 0.1091, H15 0.1091
C5: C4 0.1500, C6 0.1391, C10 0.1395
C6: C5 0.1391, C7 0.1392, H16 0.1082
C7: C6 0.1392, C8 0.1390, H17 0.1082
C8: C7 0.1390, C9 0.1392, H18 0.1081
C9: C8 0.1392, C10 0.1389, H19 0.1080
C10: C5 0.1395, C9 0.1389, H20 0.1083

Aromatic bonds: C5:C6, C5:C10, C6:C7, C7:C8, C8:C9, C9:C10

Angles: C1–O2–O3 106°, O2–O3–C4 106°, O3–C4–C5 113°, C4–C5–C6 121°, C4–C5–C10 120°, C6–C5–C10 119°, C5–C6–C7 120°, C6–C7–C8 120°, C7–C8–C9 120°, C8–C9–C10 120°, C5–C10–C9 121°